Bond strengths, computed (gas phase, 298.15 K, from a machine-learned potential, ±0.5 kcal/mol)

C[Si](C)(C)CCCBr:

bond	radicals formed	bond dissociation enthalpy (kcal/mol)
C-H	[CH2][Si](C)(C)CCCBr + hydrogen atom ([H])	101.3
C-H	C[Si](C)(C)CC[CH]Br + hydrogen atom ([H])	99.0
C-H	C[Si](C)(C)[CH]CCBr + hydrogen atom ([H])	98.2
C-H	C[Si](C)(C)C[CH]CBr + hydrogen atom ([H])	93.2
C-Si	methyl radical ([CH3]) + C[Si](C)CCCBr	93.1
C-Si	C[Si](C)C + [CH2]CCBr	90.5
C-C	[CH2]C[Si](C)(C)C + [CH2]Br	87.6
C-C	[CH2][Si](C)(C)C + [CH2]CBr	84.9
C-Br	[CH2]CC[Si](C)(C)C + bromine atom ([Br])	72.0

CCC(=O)N(C)CS(C)(=O)=O:

bond	radicals formed	bond dissociation enthalpy (kcal/mol)
C-H	[CH2]S(=O)(=O)CN(C)C(=O)CC + hydrogen atom ([H])	104.1
C-H	[CH2]CC(=O)N(C)CS(C)(=O)=O + hydrogen atom ([H])	101.9
C-H	CCC(=O)N(C)[CH]S(C)(=O)=O + hydrogen atom ([H])	97.3
C-H	[CH2]N(CS(C)(=O)=O)C(=O)CC + hydrogen atom ([H])	94.1
C-H	C[CH]C(=O)N(C)CS(C)(=O)=O + hydrogen atom ([H])	93.8
C-N	CCC(=O)[N]C + [CH2]S(C)(=O)=O	93.6
C-N	CCC(=O)[N]CS(C)(=O)=O + methyl radical ([CH3])	91.9
C-N	CC[C]=O + C[N]CS(C)(=O)=O	91.9
C-C	ethyl radical ([CH2]C) + CN([C]=O)CS(C)(=O)=O	87.3
C-C	methyl radical ([CH3]) + [CH2]C(=O)N(C)CS(C)(=O)=O	86.8
C-S	CCC(=O)N(C)C[S](=O)=O + methyl radical ([CH3])	70.8
C-S	[CH2]N(C)C(=O)CC + C[S](=O)=O	64.8

Fc1ccc(C2=CC2)cc1:

bond	radicals formed	bond dissociation enthalpy (kcal/mol)
C-F	fluorine atom ([F]) + [c]1ccc(C2=CC2)cc1	126.6
C-C	Fc1cc[c]cc1 + [C]1=CC1	118.7
C-H	Fc1[c]cc(C2=CC2)cc1 + hydrogen atom ([H])	115.2
C-H	Fc1c[c]c(C2=CC2)cc1 + hydrogen atom ([H])	113.8
C-H	Fc1ccc(C2=[C]C2)cc1 + hydrogen atom ([H])	109.7
C-H	Fc1ccc(C2=C[CH]2)cc1 + hydrogen atom ([H])	98.8

C=Cc1ccn[nH]1:

bond	radicals formed	bond dissociation enthalpy (kcal/mol)
C-C	vinyl radical ([CH]=C) + [c]1ccn[nH]1	123.7
C-H	C=Cc1[c]cn[nH]1 + hydrogen atom ([H])	120.6
C-H	C=Cc1c[c]n[nH]1 + hydrogen atom ([H])	117.5
C-H	[CH]=Cc1ccn[nH]1 + hydrogen atom ([H])	110.9
C-H	C=[C]c1ccn[nH]1 + hydrogen atom ([H])	104.7
N-H	C=CC1=CC=N[N]1 + hydrogen atom ([H])	100.6

Clc1ccc2ccc(Cl)nc2c1:

bond	radicals formed	bond dissociation enthalpy (kcal/mol)
C-H	Clc1[c]c2nc(Cl)ccc2cc1 + hydrogen atom ([H])	117.0
C-H	Clc1[c]cc2ccc(Cl)nc2c1 + hydrogen atom ([H])	115.0
C-H	Clc1ccc2c[c]c(Cl)nc2c1 + hydrogen atom ([H])	114.8
C-H	Clc1c[c]c2ccc(Cl)nc2c1 + hydrogen atom ([H])	113.3
C-H	Clc1ccc2[c]cc(Cl)nc2c1 + hydrogen atom ([H])	113.1
C-Cl	chlorine atom ([Cl]) + Clc1ccc2cc[c]cc2n1	96.6
C-Cl	Clc1ccc2cc[c]nc2c1 + chlorine atom ([Cl])	92.3

C=CC1CC1CC(=O)O:

bond	radicals formed	bond dissociation enthalpy (kcal/mol)
C-H	[CH]=CC1CC1CC(=O)O + hydrogen atom ([H])	111.8
C-C	vinyl radical ([CH]=C) + O=C(O)CC1[CH]C1	110.1
C-O	C=CC1CC1C[C]=O + hydroxyl radical ([OH])	109.4
O-H	C=CC1CC1CC([O])=O + hydrogen atom ([H])	109.3
C-H	C=CC1[CH]C1CC(=O)O + hydrogen atom ([H])	108.5
C-H	C=CC1C[C]1CC(=O)O + hydrogen atom ([H])	106.9
C-H	C=[C]C1CC1CC(=O)O + hydrogen atom ([H])	106.7
C-H	C=C[C]1CC1CC(=O)O + hydrogen atom ([H])	94.7
C-C	C=CC1[CH]C1 + [CH2]C(=O)O	93.8
C-H	C=CC1CC1[CH]C(=O)O + hydrogen atom ([H])	90.3
C-C	[CH2]C1CC1C=C + O=[C]O	88.7